A distorted molecule: computed positions (Å) and forces (meV/Å, ±9); atoms in the order of the SMILES, hydrogens last

O=[N+]([O-])c1ccc([C@H]2C=C(S)C2)cc1

Energy above the relaxed shape: 1955 meV

atom  x (Å)   y (Å)   z (Å)   Fx (meV/Å)  Fy (meV/Å)  Fz (meV/Å)
O1    -2.630  3.135   2.283   -4722       -1511       3338
N2    -1.691  3.375   1.663   3571        257         -3080
O3    -1.267  4.481   1.449   822         1954        -195
C4    -0.963  2.286   1.005   -781        -718        438
C5    -1.436  0.973   1.238   3992        1258        -1927
C6    -0.586  -0.021  0.637   -8303       -2791       5201
C7    0.420   0.184   -0.105  3857        907         -4857
C8    1.058   -0.914  -0.897  5235        265         2557
C9    1.314   -2.195  -0.017  -1202       176         -1809
C10   0.582   -2.935  -0.892  1946        -1362       2009
S11   0.231   -4.604  -1.104  -1118       -161        -1617
C12   0.369   -1.866  -1.814  -2560       2424        -3435
C13   0.752   1.491   -0.360  3515        3569        -1775
C14   0.124   2.621   0.188   -385        -2695       297
H15   -2.235  0.787   1.881   -1083       -367        673
H16   -0.984  -1.067  0.787   739         1017        -154
H17   2.131   -0.528  -1.244  -2332       -658        211
H18   1.885   -2.444  0.834   382         21          910
H19   0.773   -5.123  -0.055  711         -210        1256
H20   0.791   -1.863  -2.853  -201        -490        914
H21   -0.681  -1.538  -1.919  90          -379        -207
H22   1.708   1.761   -1.017  -2184       -933        1261
H23   0.456   3.616   0.009   10          428         -9

Bond to hydrogen, length, relaxed length, force on H away from its neighbour:
C5–H15 1.042 1.079 1311
C6–H16 1.129 1.082 -1223
C8–H17 1.192 1.091 -2374
C9–H18 1.055 1.080 936
S11–H19 1.290 1.338 1405
C12–H20 1.121 1.089 -924
C12–H21 1.105 1.089 -178
C13–H22 1.191 1.082 -2660
C14–H23 1.064 1.080 405